A distorted molecule, computed positions (Å) and forces (kcal/mol/Å, ±0.2). Atoms in the order of the SMILES, hydrogens last

COP(=O)(C/C=C\CSC)OC:

Energy above the relaxed shape: 7.1 kcal/mol

| atom | x (Å) | y (Å) | z (Å) | Fx (kcal/mol/Å) | Fy (kcal/mol/Å) | Fz (kcal/mol/Å) |
| --- | --- | --- | --- | --- | --- | --- |
| C1 | 1.211 | -2.281 | -2.924 | 69.7 | -5.3 | -5.1 |
| O2 | 1.407 | -1.484 | -1.734 | -13.6 | -9.3 | -6.0 |
| P3 | 0.487 | -0.203 | -1.614 | 25.9 | -5.5 | 18.2 |
| O4 | 0.522 | 0.683 | -2.750 | -1.9 | 23.6 | -27.6 |
| C5 | 1.079 | 0.474 | -0.072 | 27.4 | 9.0 | -1.3 |
| C6 | 0.289 | 1.658 | 0.387 | 26.9 | -6.6 | -30.1 |
| C7 | -0.687 | 1.585 | 1.251 | -55.1 | 39.5 | 31.6 |
| C8 | -1.212 | 0.389 | 1.966 | -8.8 | 10.2 | 12.1 |
| S9 | -0.808 | 0.488 | 3.754 | -5.7 | -4.4 | -5.5 |
| C10 | 0.980 | 0.374 | 3.644 | 2.8 | 18.1 | 16.9 |
| O11 | -0.919 | -0.781 | -1.293 | -42.9 | -3.3 | 2.0 |
| C12 | -2.129 | -0.080 | -1.746 | 23.1 | -0.6 | 4.7 |
| H13 | 1.389 | -1.662 | -3.817 | -5.9 | -5.0 | 8.3 |
| H14 | 0.286 | -2.782 | -2.971 | -28.9 | -6.4 | 5.1 |
| H15 | 2.030 | -3.062 | -2.880 | -23.0 | 20.6 | -1.9 |
| H16 | 1.056 | -0.309 | 0.667 | 0.0 | -8.3 | 5.0 |
| H17 | 2.154 | 0.747 | -0.208 | -17.5 | -4.2 | -0.3 |
| H18 | 0.512 | 2.601 | -0.090 | 1.2 | 1.8 | 1.3 |
| H19 | -1.215 | 2.557 | 1.498 | 14.2 | -29.3 | -4.3 |
| H20 | -0.827 | -0.529 | 1.562 | 1.4 | -10.6 | -3.0 |
| H21 | -2.320 | 0.359 | 1.939 | 14.3 | 0.4 | -1.2 |
| H22 | 1.340 | 1.197 | 3.003 | 2.6 | -10.7 | 9.0 |
| H23 | 1.299 | -0.588 | 3.296 | 2.5 | -10.5 | -9.9 |
| H24 | 1.357 | 0.464 | 4.684 | -4.2 | 5.3 | -16.2 |
| H25 | -2.892 | -0.825 | -1.867 | -4.5 | -6.7 | -2.3 |
| H26 | -2.433 | 0.653 | -1.005 | 1.9 | -0.8 | 4.3 |
| H27 | -1.897 | 0.433 | -2.671 | -2.1 | -1.1 | -3.5 |